## Computed binding of pairs of molecules (isolated molecules, best geometry found, against the relaxed molecules far apart, ±0.4 kJ/mol)

pair: interaction energy (kJ/mol), closest contact
- BCC=C with Clc1ccccc1: -14.9, H···C 2.86 Å